Computed heats of reaction (gas phase, 298.15 K, from a machine-learned potential, ±0.6 kcal/mol):

reaction: type, reaction enthalpy (kcal/mol)
CC(=O)NC1CNCO1 + O → CC(=O)O + NC1CNCO1: hydrolysis of the C(=O)-N bond, 3.5
CC(=O)NC1CNCO1 + ClCl → CC(=O)NC1CNC(Cl)O1 + Cl: chlorination of a saturated carbon, -33.6
CC(=O)NC1CNCO1 + C → CC + O=CNC1CNCO1: exchange of groups with methane, 8.9
CC(=O)NC1CNCO1 + ClCl → O=C(CCl)NC1CNCO1 + Cl: chlorination of a saturated carbon, -26.6